Computed effects of one substituent (isolated molecules, 298.15 K, from a machine-learned potential, ±0.6 kcal/mol)

**Bond dissociation enthalpy**

substituent: molecule, product, bond dissociation enthalpy (kcal/mol)
methylthio: COC(=O)C1CCN(SC)C1, COC(=O)C1[CH]N(SC)CC1 + [H], 89.8
methyl: COC(=O)C1CCN(C)C1, COC(=O)C1[CH]N(C)CC1 + [H], 90.1
cyclopropyl: COC(=O)C1CCN(C2CC2)C1, COC(=O)C1[CH]N(C2CC2)CC1 + [H], 90.5
formyl: COC(=O)C1CCN(C=O)C1, COC(=O)C1[CH]N(C=O)CC1 + [H], 90.9
mercapto: COC(=O)C1CCN(S)C1, COC(=O)C1[CH]N(S)CC1 + [H], 91.4
carboxy: COC(=O)C1CCN(C(=O)O)C1, COC(=O)C1[CH]N(C(=O)O)CC1 + [H], 91.9
acetoxy: COC(=O)C1CCN(OC(C)=O)C1, COC(=O)C1[CH]N(OC(C)=O)CC1 + [H], 92.5
trifluoromethyl: COC(=O)C1CCN(C(F)(F)F)C1, COC(=O)C1[CH]N(C(F)(F)F)CC1 + [H], 92.6

dimethylamino: CN(C)c1cccc(C(=O)OCCO)c1, CN(C)c1c[c]cc(C(=O)OCCO)c1 + [H], 112.5
ethyl: CCc1cccc(C(=O)OCCO)c1, CCc1c[c]cc(C(=O)OCCO)c1 + [H], 112.9
vinyl: C=Cc1cccc(C(=O)OCCO)c1, C=Cc1c[c]cc(C(=O)OCCO)c1 + [H], 113.0
formyl: O=Cc1cccc(C(=O)OCCO)c1, O=Cc1c[c]cc(C(=O)OCCO)c1 + [H], 113.2
ethynyl: C#Cc1cccc(C(=O)OCCO)c1, C#Cc1c[c]cc(C(=O)OCCO)c1 + [H], 113.3
carboxy: O=C(O)c1cccc(C(=O)OCCO)c1, O=C(O)c1c[c]cc(C(=O)OCCO)c1 + [H], 113.4
fluoro: O=C(OCCO)c1cccc(F)c1, O=C(OCCO)c1c[c]cc(F)c1 + [H], 113.5
cyano: N#Cc1cccc(C(=O)OCCO)c1, N#Cc1c[c]cc(C(=O)OCCO)c1 + [H], 113.8

**Hydrolysis of the C(=O)-O bond with O**

substituent: molecule, product, reaction enthalpy (kcal/mol)
chloro: CC(=O)Nc1cccc(C(=O)OCCl)c1, CC(=O)Nc1cccc(C(=O)O)c1 + OCCl, 0.3
acetyl: CC(=O)COC(=O)c1cccc(NC(C)=O)c1, CC(=O)CO + CC(=O)Nc1cccc(C(=O)O)c1, 0.6
methylthio: CSCOC(=O)c1cccc(NC(C)=O)c1, CC(=O)Nc1cccc(C(=O)O)c1 + CSCO, 1.8
trifluoromethyl: CC(=O)Nc1cccc(C(=O)OCC(F)(F)F)c1, CC(=O)Nc1cccc(C(=O)O)c1 + OCC(F)(F)F, 1.9
ethynyl: C#CCOC(=O)c1cccc(NC(C)=O)c1, C#CCO + CC(=O)Nc1cccc(C(=O)O)c1, 3.2
vinyl: C=CCOC(=O)c1cccc(NC(C)=O)c1, C=CCO + CC(=O)Nc1cccc(C(=O)O)c1, 3.9
cyclopropyl: CC(=O)Nc1cccc(C(=O)OCC2CC2)c1, CC(=O)Nc1cccc(C(=O)O)c1 + OCC1CC1, 4.3
isopropyl: CC(=O)Nc1cccc(C(=O)OCC(C)C)c1, CC(=O)Nc1cccc(C(=O)O)c1 + CC(C)CO, 5.2